Conformers (computed, isolated molecules, atoms numbered as in the SMILES, hydrogens last, ±0.4 kJ/mol)

**NN(CCO)[C@H]1[C@@]2(O)CCSCN[C@]12Cl**

| conformer | shape | ΔE (kJ/mol) |
| --- | --- | --- |
| 1 | H16-N1-N2-C3 161°; N1-N2-C3-C4 -72°; N2-C3-C4-O5 -60°; C3-C4-O5-H22 40°; N1-N2-C6-C7 78° | 0.0 |
| 2 | H16-N1-N2-C3 163°; N1-N2-C3-C4 -163°; N2-C3-C4-O5 68°; C3-C4-O5-H22 -59°; N1-N2-C6-C7 65° | 11.0 |
| 3 | H16-N1-N2-C3 159°; N1-N2-C3-C4 -74°; N2-C3-C4-O5 176°; C3-C4-O5-H22 -73°; N1-N2-C6-C7 81° | 13.9 |
| 4 | H16-N1-N2-C3 -151°; N1-N2-C3-C4 -66°; N2-C3-C4-O5 175°; C3-C4-O5-H22 -64°; N1-N2-C6-C7 -157° | 15.6 |
| 5 | H16-N1-N2-C3 -169°; N1-N2-C3-C4 61°; N2-C3-C4-O5 -67°; C3-C4-O5-H22 42°; N1-N2-C6-C7 86° | 17.1 |

**C=Cc1nc(C#N)cc(OC)n1**

| conformer | shape | ΔE (kJ/mol) |
| --- | --- | --- |
| 1 | C1-C2-C3-N4 -180°; C8-C9-O10-C11 180° | 0.0 |
| 2 | C1-C2-C3-N4 0°; C8-C9-O10-C11 -180° | 0.8 |
| 3 | C1-C2-C3-N4 180°; C8-C9-O10-C11 0° | 16.5 |
| 4 | C1-C2-C3-N4 0°; C8-C9-O10-C11 -1° | 16.7 |

**CCO[C@H]1[C@H](Br)NCC[C@]1(C)/C=C\[C@@H]1C[C@H]2CCC[C@@H]2CS1**

| conformer | shape | ΔE (kJ/mol) |
| --- | --- | --- |
| 1 | C1-C2-O3-C4 -169°; C2-O3-C4-C5 116°; C9-C10-C12-C13 160°; C12-C13-C14-C15 -101°; O3 on C4 equatorial; Br6 on C5 equatorial; C11 on C10 axial; C12 on C10 equatorial; C13 on C14 axial; C17 on C16 equatorial; C19 on C20 equatorial | 0.0 |
| 2 | C1-C2-O3-C4 -172°; C2-O3-C4-C5 119°; C9-C10-C12-C13 -59°; C12-C13-C14-C15 -121°; O3 on C4 equatorial; Br6 on C5 equatorial; C11 on C10 axial; C12 on C10 equatorial; C13 on C14 axial; C17 on C16 equatorial; C19 on C20 equatorial | 5.4 |
| 3 | C1-C2-O3-C4 -175°; C2-O3-C4-C5 119°; C9-C10-C12-C13 -58°; C12-C13-C14-C15 -124°; O3 on C4 equatorial; Br6 on C5 equatorial; C11 on C10 axial; C12 on C10 equatorial; C13 on C14 axial; C17 on C16 equatorial; C19 on C20 equatorial | 9.7 |
| 4 | C1-C2-O3-C4 -178°; C2-O3-C4-C5 92°; C9-C10-C12-C13 171°; C12-C13-C14-C15 -110°; O3 on C4 axial; Br6 on C5 axial; C11 on C10 equatorial; C12 on C10 axial; C13 on C14 axial; C17 on C16 equatorial; C19 on C20 equatorial | 12.4 |
| 5 | C1-C2-O3-C4 175°; C2-O3-C4-C5 110°; C9-C10-C12-C13 55°; C12-C13-C14-C15 -110°; O3 on C4 equatorial; Br6 on C5 equatorial; C11 on C10 axial; C12 on C10 equatorial; C13 on C14 axial; C17 on C16 equatorial; C19 on C20 equatorial | 12.9 |

**CCO[C@H]1[C@H](Br)NCC[C@@]1(C)/C=C/[C@H]1C[C@@H]2CCC[C@@H]2CS1**

| conformer | shape | ΔE (kJ/mol) |
| --- | --- | --- |
| 1 | C1-C2-O3-C4 178°; C2-O3-C4-C5 122°; C9-C10-C12-C13 -136°; C12-C13-C14-C15 -12°; O3 on C4 axial; Br6 on C5 axial; C11 on C10 axial; C12 on C10 equatorial; C13 on C14 equatorial; C17 on C16 axial; C19 on C20 equatorial | 0.0 |
| 2 | C1-C2-O3-C4 -179°; C2-O3-C4-C5 93°; C9-C10-C12-C13 -131°; C12-C13-C14-C15 122°; O3 on C4 axial; Br6 on C5 axial; C11 on C10 axial; C12 on C10 equatorial; C13 on C14 equatorial; C17 on C16 axial; C19 on C20 equatorial | 0.1 |
| 3 | C1-C2-O3-C4 176°; C2-O3-C4-C5 87°; C9-C10-C12-C13 -7°; C12-C13-C14-C15 0°; O3 on C4 axial; Br6 on C5 axial; C11 on C10 axial; C12 on C10 equatorial; C13 on C14 equatorial; C17 on C16 axial; C19 on C20 equatorial | 3.8 |
| 4 | C1-C2-O3-C4 -179°; C2-O3-C4-C5 127°; C9-C10-C12-C13 7°; C12-C13-C14-C15 -120°; O3 on C4 axial; Br6 on C5 axial; C11 on C10 axial; C12 on C10 equatorial; C13 on C14 equatorial; C17 on C16 axial; C19 on C20 equatorial | 4.3 |
| 5 | C1-C2-O3-C4 179°; C2-O3-C4-C5 -66°; C9-C10-C12-C13 -7°; C12-C13-C14-C15 131°; O3 on C4 axial; Br6 on C5 axial; C11 on C10 axial; C12 on C10 equatorial; C13 on C14 equatorial; C17 on C16 axial; C19 on C20 equatorial | 8.2 |

**CCO[C@H]1[C@H](Br)NCC[C@@]1(C)/C=C/[C@@H]1C[C@@H]2CCC[C@H]2CS1**

| conformer | shape | ΔE (kJ/mol) |
| --- | --- | --- |
| 1 | C1-C2-O3-C4 179°; C2-O3-C4-C5 118°; C9-C10-C12-C13 -136°; C12-C13-C14-C15 -135°; O3 on C4 axial; Br6 on C5 axial; C11 on C10 axial; C12 on C10 equatorial; C13 on C14 equatorial; C17 on C16 equatorial; C19 on C20 equatorial | 0.0 |
| 2 | C1-C2-O3-C4 -73°; C2-O3-C4-C5 119°; C9-C10-C12-C13 -137°; C12-C13-C14-C15 -134°; O3 on C4 axial; Br6 on C5 axial; C11 on C10 axial; C12 on C10 equatorial; C13 on C14 equatorial; C17 on C16 equatorial; C19 on C20 equatorial | 2.6 |
| 3 | C1-C2-O3-C4 174°; C2-O3-C4-C5 120°; C9-C10-C12-C13 -2°; C12-C13-C14-C15 103°; O3 on C4 axial; Br6 on C5 axial; C11 on C10 axial; C12 on C10 equatorial; C13 on C14 equatorial; C17 on C16 equatorial; C19 on C20 equatorial | 7.0 |
| 4 | C1-C2-O3-C4 -75°; C2-O3-C4-C5 123°; C9-C10-C12-C13 3°; C12-C13-C14-C15 8°; O3 on C4 axial; Br6 on C5 axial; C11 on C10 axial; C12 on C10 equatorial; C13 on C14 equatorial; C17 on C16 equatorial; C19 on C20 equatorial | 7.6 |
| 5 | C1-C2-O3-C4 -178°; C2-O3-C4-C5 94°; C9-C10-C12-C13 -129°; C12-C13-C14-C15 -131° | 14.8 |

**CCO[C@H]1[C@H](Br)NCC[C@@]1(C)/C=C\[C@@H]1C[C@@H]2CCC[C@H]2CS1**

| conformer | shape | ΔE (kJ/mol) |
| --- | --- | --- |
| 1 | C1-C2-O3-C4 80°; C2-O3-C4-C5 82°; C9-C10-C12-C13 -57°; C12-C13-C14-C15 -130° | 0.0 |
| 2 | C1-C2-O3-C4 -176°; C2-O3-C4-C5 96°; C9-C10-C12-C13 -173°; C12-C13-C14-C15 -132°; O3 on C4 axial; Br6 on C5 axial; C11 on C10 axial; C12 on C10 equatorial; C13 on C14 equatorial; C17 on C16 equatorial; C19 on C20 equatorial | 17.4 |
| 3 | C1-C2-O3-C4 -179°; C2-O3-C4-C5 117°; C9-C10-C12-C13 -109°; C12-C13-C14-C15 -153° | 17.7 |
| 4 | C1-C2-O3-C4 -178°; C2-O3-C4-C5 96°; C9-C10-C12-C13 -7°; C12-C13-C14-C15 -145°; O3 on C4 axial; Br6 on C5 axial; C11 on C10 axial; C12 on C10 equatorial; C13 on C14 equatorial; C17 on C16 equatorial; C19 on C20 equatorial | 21.8 |